## Geometry (calculated, isolated molecules, Å, at the energy minimum)

### P/C=C\C1CCC1, C6H11P

18
P/C=C\C1CCC1 C6H11P
P 0.2796 -0.6782 -3.0513
C 1.4441 -0.7608 -1.6531
C 1.1449 -0.5291 -0.3695
C -0.1698 -0.0815 0.1557
C -0.7415 -0.7791 1.4162
C -1.2964 0.5879 1.8672
C -0.2487 1.2507 0.9487
H 1.2019 -0.1887 -4.0005
H -0.2748 0.5951 -2.7962
H 2.4400 -1.1092 -1.9005
H 1.9241 -0.6690 0.3753
H -0.9282 -0.0782 -0.6289
H -1.4325 -1.6062 1.2712
H 0.0726 -1.1011 2.0666
H -2.3049 0.7461 1.4879
H -1.2729 0.8256 2.9277
H 0.6859 1.4266 1.4823
H -0.5235 2.1493 0.4011

Rotational constants (GHz): 5.166, 0.996, 0.961

### COC(=O)CC#CCCN, C7H11NO2

21
COC(=O)CC#CCCN C7H11NO2
C -1.3554 -3.3362 -1.8213
O -0.9216 -2.0542 -2.2932
C -0.5701 -1.1978 -1.3235
O -0.6036 -1.4604 -0.1514
C -0.1374 0.1222 -1.9318
C 0.2491 1.0847 -0.9117
C 0.5426 1.8252 -0.0073
C 0.8858 2.5737 1.1983
C 1.2895 1.6078 2.3268
N 0.3089 0.5914 2.6619
H -0.5618 -3.8179 -1.2567
H -1.5963 -3.9063 -2.7105
H -2.2293 -3.2259 -1.1850
H 0.6819 -0.0818 -2.6223
H -0.9634 0.4938 -2.5394
H 1.7009 3.2703 0.9943
H 0.0247 3.1660 1.5152
H 2.2122 1.1041 2.0389
H 1.5070 2.1929 3.2208
H -0.5599 1.0212 2.9518
H 0.0963 0.0272 1.8459

Rotational constants (GHz): 2.854, 0.592, 0.502

### C=C[C@H]([SiH3])S/C=C\Br, C5H9BrSSi

17
C=C[C@H]([SiH3])S/C=C\Br C5H9BrSSi
C 1.6674 -1.6430 -0.3038
C 1.2753 -0.3681 -0.2913
C -0.0458 0.1023 -0.8035
Si 0.1953 1.2258 -2.3061
S -0.9684 1.0564 0.4377
C -1.0839 -0.1281 1.7102
C -1.7506 0.0516 2.8491
Br -2.6714 1.6437 3.2307
H 1.0216 -2.4243 -0.6837
H 2.6441 -1.9322 0.0548
H 1.9331 0.3993 0.1030
H -0.6557 -0.7489 -1.1162
H 0.7833 0.4175 -3.3891
H -1.1017 1.7819 -2.7317
H 1.1152 2.3174 -1.9374
H -0.5549 -1.0598 1.5502
H -1.8030 -0.6914 3.6271

Rotational constants (GHz): 2.135, 0.380, 0.330

### COC(=O)NC(=O)N1CC[C@](OC)(O[C@H](F)C(C)=O)S1, C10H15FN2O6S

35
COC(=O)NC(=O)N1CC[C@](OC)(O[C@H](F)C(C)=O)S1 C10H15FN2O6S
C 1.7035 -1.1644 5.5226
O 1.0988 -1.4728 4.2604
C 1.8441 -1.1426 3.2174
O 2.9396 -0.6386 3.2671
N 1.2574 -1.4500 1.9999
C -0.0422 -1.8459 1.7279
O -0.9080 -2.0106 2.5482
N -0.2590 -2.1189 0.3633
C -1.6585 -2.1038 -0.0882
C -1.8839 -0.8095 -0.9026
C -0.5491 -0.0683 -1.0056
O -0.4932 0.8287 0.0401
C 0.6976 1.6150 0.1338
O -0.2772 0.5417 -2.2540
C -1.1340 1.5713 -2.6056
F -2.2157 1.0640 -3.2954
C -0.3302 2.5010 -3.5132
C -0.1516 2.0715 -4.9356
O 0.1452 3.5011 -3.0304
S 0.6900 -1.4263 -0.8646
H 2.6319 -1.7160 5.6403
H 1.9063 -0.0997 5.5940
H 0.9761 -1.4695 6.2648
H 1.8513 -1.2359 1.2154
H -2.2906 -2.1642 0.7907
H -1.8215 -2.9784 -0.7128
H -2.2234 -1.0398 -1.9078
H -2.6085 -0.1549 -0.4225
H 0.7199 2.3831 -0.6376
H 1.5826 0.9845 0.0483
H 0.6692 2.0751 1.1154
H -1.5113 2.1066 -1.7360
H -1.1156 2.0776 -5.4426
H 0.5406 2.7418 -5.4337
H 0.2192 1.0470 -4.9613

Rotational constants (GHz): 0.679, 0.159, 0.143